# Bond dissociation enthalpy by substituent, calculated (gas phase, 298.15 K, machine-learned potential, ±2 kJ/mol)

substituent: molecule, product, bond dissociation enthalpy (kJ/mol)
amino: NCNC(=O)C(N)S, NCNC(=O)[CH]S + [NH2], 309
2-thienyl: NC(S)C(=O)NCc1cccs1, [NH2] + O=C([CH]S)NCc1cccs1, 309
cyclopropyl: NC(S)C(=O)NCC1CC1, [NH2] + O=C([CH]S)NCC1CC1, 311
methoxycarbonyl: COC(=O)CNC(=O)C(N)S, COC(=O)CNC(=O)[CH]S + [NH2], 312
dimethylamino: CN(C)CNC(=O)C(N)S, CN(C)CNC(=O)[CH]S + [NH2], 320
vinyl: C=CCNC(=O)C(N)S, C=CCNC(=O)[CH]S + [NH2], 321
methylsulfonyl: CS(=O)(=O)CNC(=O)C(N)S, CS(=O)(=O)CNC(=O)[CH]S + [NH2], 327
H: CNC(=O)C(N)S, CNC(=O)[CH]S + [NH2], 330

tert-butyl: CC(CCC(C)(C)C)C(C)(C)C, CC(C[CH]C(C)(C)C)C(C)(C)C + [H], 411
methylthio: CSC(C)CCC(C)(C)C, CSC(C)C[CH]C(C)(C)C + [H], 414
hydroperoxy: CC(CCC(C)(C)C)OO, CC(C[CH]C(C)(C)C)OO + [H], 415
mercapto: CC(S)CCC(C)(C)C, CC(S)C[CH]C(C)(C)C + [H], 415
H: CCCCC(C)(C)C, CCC[CH]C(C)(C)C + [H], 416
phenyl: CC(CCC(C)(C)C)c1ccccc1, CC(C[CH]C(C)(C)C)c1ccccc1 + [H], 416
chloro: CC(Cl)CCC(C)(C)C, CC(Cl)C[CH]C(C)(C)C + [H], 416
acetyl: CC(=O)C(C)CCC(C)(C)C, CC(=O)C(C)C[CH]C(C)(C)C + [H], 417

formyl: CC(C)c1cccc(OCC=O)c1, CC(C)c1cccc(O[CH]C=O)c1 + [H], 355
methoxycarbonyl: COC(=O)COc1cccc(C(C)C)c1, COC(=O)[CH]Oc1cccc(C(C)C)c1 + [H], 375
carbamoyl: CC(C)c1cccc(OCC(N)=O)c1, CC(C)c1cccc(O[CH]C(N)=O)c1 + [H], 380
acetamido: CC(=O)NCOc1cccc(C(C)C)c1, CC(=O)N[CH]Oc1cccc(C(C)C)c1 + [H], 403
isopropyl: CC(C)COc1cccc(C(C)C)c1, CC(C)[CH]Oc1cccc(C(C)C)c1 + [H], 403
aminomethyl: CC(C)c1cccc(OCCN)c1, CC(C)c1cccc(O[CH]CN)c1 + [H], 404
chloro: CC(C)c1cccc(OCCl)c1, CC(C)c1cccc(O[CH]Cl)c1 + [H], 405
H: COc1cccc(C(C)C)c1, [CH2]Oc1cccc(C(C)C)c1 + [H], 408